## Computed isomers (gas phase, 298.15 K, ±0.2 kcal/mol)

### C6H10F3NO2

isomer: relative enthalpy (kcal/mol)
CO[C@H]1NCC[C@H]1OC(F)(F)F: 2.5
CO[C@H]1NCC[C@@H]1OC(F)(F)F: 0.0

### C7H9NO3

C=C/C=C\C(=O)OCC(N)=O: 1.5
C=C/C=C/C(=O)OCC(N)=O: 0.0